**Computed conformers (gas phase, atoms numbered as in the SMILES, hydrogens last, ±0.004 eV)**

C=CC/C=C/C(=C)[S@](C)=O

{"conformer": "1", "shape": "C1-C2-C3-C4 -116°; C2-C3-C4-C5 -117°; C4-C5-C6-C7 170°; C5-C6-S8-C9 -75°", "delta_e_ev": 0.000}
{"conformer": "2", "shape": "C1-C2-C3-C4 -10°; C2-C3-C4-C5 116°; C4-C5-C6-C7 170°; C5-C6-S8-C9 -76°", "delta_e_ev": 0.007}
{"conformer": "3", "shape": "C1-C2-C3-C4 -117°; C2-C3-C4-C5 10°; C4-C5-C6-C7 168°; C5-C6-S8-C9 -76°", "delta_e_ev": 0.012}
{"conformer": "4", "shape": "C1-C2-C3-C4 -120°; C2-C3-C4-C5 118°; C4-C5-C6-C7 168°; C5-C6-S8-C9 -75°", "delta_e_ev": 0.028}
{"conformer": "5", "shape": "C1-C2-C3-C4 117°; C2-C3-C4-C5 -10°; C4-C5-C6-C7 -40°; C5-C6-S8-C9 -68°", "delta_e_ev": 0.054}

C#CC(=C)CO/C=C\C#N

{"conformer": "1", "shape": "C2-C3-C5-O6 176°; C3-C5-O6-C7 -80°; C5-O6-C7-C8 172°", "delta_e_ev": 0.000}
{"conformer": "2", "shape": "C2-C3-C5-O6 179°; C3-C5-O6-C7 177°; C5-O6-C7-C8 177°", "delta_e_ev": 0.025}
{"conformer": "3", "shape": "C2-C3-C5-O6 -180°; C3-C5-O6-C7 -180°; C5-O6-C7-C8 0°", "delta_e_ev": 0.028}
{"conformer": "4", "shape": "C2-C3-C5-O6 -51°; C3-C5-O6-C7 -74°; C5-O6-C7-C8 -16°", "delta_e_ev": 0.029}

C#CC(=C)CO/C=C/C=C

{"conformer": "1", "shape": "C2-C3-C5-O6 -180°; C3-C5-O6-C7 180°; C5-O6-C7-C8 0°; C7-C8-C9-C10 -180°", "delta_e_ev": 0.000}
{"conformer": "2", "shape": "C2-C3-C5-O6 174°; C3-C5-O6-C7 -81°; C5-O6-C7-C8 6°; C7-C8-C9-C10 -179°", "delta_e_ev": 0.013}
{"conformer": "3", "shape": "C2-C3-C5-O6 -177°; C3-C5-O6-C7 79°; C5-O6-C7-C8 -173°; C7-C8-C9-C10 180°", "delta_e_ev": 0.044}
{"conformer": "4", "shape": "C2-C3-C5-O6 63°; C3-C5-O6-C7 -177°; C5-O6-C7-C8 -1°; C7-C8-C9-C10 -179°", "delta_e_ev": 0.046}
{"conformer": "5", "shape": "C2-C3-C5-O6 -47°; C3-C5-O6-C7 -74°; C5-O6-C7-C8 -1°; C7-C8-C9-C10 -179°", "delta_e_ev": 0.066}

C#CC(=C)CO/C=C/COC

{"conformer": "1", "shape": "C2-C3-C5-O6 -179°; C3-C5-O6-C7 180°; C5-O6-C7-C8 2°; C7-C8-C9-O10 117°; C8-C9-O10-C11 176°", "delta_e_ev": 0.000}
{"conformer": "2", "shape": "C2-C3-C5-O6 -173°; C3-C5-O6-C7 82°; C5-O6-C7-C8 -7°; C7-C8-C9-O10 -115°; C8-C9-O10-C11 71°", "delta_e_ev": 0.007}
{"conformer": "3", "shape": "C2-C3-C5-O6 62°; C3-C5-O6-C7 -178°; C5-O6-C7-C8 -2°; C7-C8-C9-O10 -116°; C8-C9-O10-C11 71°", "delta_e_ev": 0.031}
{"conformer": "4", "shape": "C2-C3-C5-O6 -64°; C3-C5-O6-C7 178°; C5-O6-C7-C8 0°; C7-C8-C9-O10 -118°; C8-C9-O10-C11 70°", "delta_e_ev": 0.032}
{"conformer": "5", "shape": "C2-C3-C5-O6 61°; C3-C5-O6-C7 -178°; C5-O6-C7-C8 -3°; C7-C8-C9-O10 -117°; C8-C9-O10-C11 -177°", "delta_e_ev": 0.048}

C#CC(=C)CO/C=C\COC

{"conformer": "1", "shape": "C2-C3-C5-O6 178°; C3-C5-O6-C7 -81°; C5-O6-C7-C8 171°; C7-C8-C9-O10 110°; C8-C9-O10-C11 -71°", "delta_e_ev": 0.000}
{"conformer": "2", "shape": "C2-C3-C5-O6 178°; C3-C5-O6-C7 -79°; C5-O6-C7-C8 159°; C7-C8-C9-O10 -114°; C8-C9-O10-C11 -177°", "delta_e_ev": 0.002}
{"conformer": "3", "shape": "C2-C3-C5-O6 -179°; C3-C5-O6-C7 80°; C5-O6-C7-C8 -162°; C7-C8-C9-O10 126°; C8-C9-O10-C11 178°", "delta_e_ev": 0.004}
{"conformer": "4", "shape": "C2-C3-C5-O6 -62°; C3-C5-O6-C7 -73°; C5-O6-C7-C8 157°; C7-C8-C9-O10 -120°; C8-C9-O10-C11 72°", "delta_e_ev": 0.022}
{"conformer": "5", "shape": "C2-C3-C5-O6 -180°; C3-C5-O6-C7 -177°; C5-O6-C7-C8 -176°; C7-C8-C9-O10 115°; C8-C9-O10-C11 -71°", "delta_e_ev": 0.030}

C#CC(=C)CO/C=C\Cl

{"conformer": "1", "shape": "C2-C3-C5-O6 177°; C3-C5-O6-C7 -80°; C5-O6-C7-C8 164°", "delta_e_ev": 0.000}
{"conformer": "2", "shape": "C2-C3-C5-O6 -180°; C3-C5-O6-C7 180°; C5-O6-C7-C8 -179°", "delta_e_ev": 0.028}
{"conformer": "3", "shape": "C2-C3-C5-O6 -55°; C3-C5-O6-C7 -65°; C5-O6-C7-C8 -172°", "delta_e_ev": 0.058}
{"conformer": "4", "shape": "C2-C3-C5-O6 -64°; C3-C5-O6-C7 165°; C5-O6-C7-C8 165°", "delta_e_ev": 0.093}